Reaction energies (calculated, gas phase, 298.15 K, ±0.6 kcal/mol)

reaction: type | reaction enthalpy (kcal/mol) | ΔG (kcal/mol)
COC(O)CC(C)=O + NO (hydroxylamine) -> COC(O)CC(C)=NO + O (water): oxime formation | -9.9 | -8.8
COC(O)CC(C)=O -> COC=CC(C)=O + O (water): loss of water | 13.4 | 2.0
COC(O)CC(C)=O + C (methane) -> CCC(C)=O (2-butanone) + COCO: exchange of groups with methane | 9.5 | 6.2
COC(O)CC(C)=O + C#N (hydrogen cyanide) -> COC(O)CC(C)(O)C#N: addition of hydrogen cyanide to the carbonyl group | -11.4 | 0.2
COC(O)CC(C)=O -> COC(=O)CC(C)=O + [H][H] (hydrogen): loss of hydrogen from the alcohol | 5.4 | -4.1
COC(O)CC(C)=O + ClCl (chlorine) -> COC(O)C(Cl)C(C)=O + Cl (hydrogen chloride): chlorination of a saturated carbon | -26.8 | -26.1
COC(O)CC(C)=O + CN (methylamine) -> CN=C(C)CC(O)OC + O (water): imine formation with methylamine | -0.6 | 0.2
COC(O)CC(C)=O + O (water) -> COC(O)CC(C)(O)O: hydration of the carbonyl group | -8.1 | 4.4
NCc1cnc(S)nc1 + O[N+](=O)[O-] (nitric acid) -> NCc1cnc(S)nc1[N+](=O)[O-] + O (water): nitration of the aromatic ring with nitric acid | -26.2 | -24.5
NCc1cnc(S)nc1 + ClCl (chlorine) -> NCc1cnc(S)nc1Cl + Cl (hydrogen chloride): chlorination of the aromatic ring | -31.4 | -30.5
NCc1cnc(S)nc1 + C (methane) -> CN (methylamine) + Cc1cnc(S)nc1: exchange of groups with methane | 3.9 | 1.5
NCc1cnc(S)nc1 + ClCl (chlorine) -> NC(Cl)c1cnc(S)nc1 + Cl (hydrogen chloride): chlorination of a saturated carbon | -33.4 | -32.4
NC(=O)O + O (water) -> N (ammonia) + O=C(O)O: hydrolysis of the C(=O)-N bond | 4.2 | 5.0
NC(=O)O + CO (methanol) -> COC(N)=O + O (water): esterification with methanol | -4.2 | -3.0
NC(=O)O + CN (methylamine) -> CNC(N)=O + O (water): condensation of the acid with methylamine | -3.8 | -2.9
O=[N+]([O-])OCCS + ClCl (chlorine) -> O=[N+]([O-])OCC(S)Cl + Cl (hydrogen chloride): chlorination of a saturated carbon | -26.5 | -25.6
O=[N+]([O-])OCCS + O (water) -> OCCS + O[N+](=O)[O-] (nitric acid): hydrolysis of the nitrate | 4.1 | 3.1
O=[N+]([O-])OCCS + ClCl (chlorine) -> O=[N+]([O-])OC(Cl)CS + Cl (hydrogen chloride): chlorination of a saturated carbon | -29.7 | -29.0
O=[N+]([O-])OCCS + C (methane) -> CCS + CO[N+](=O)[O-] (methyl nitrate): exchange of groups with methane | 4.5 | 2.5
O=[N+]([O-])OCCS + C (methane) -> CCO[N+](=O)[O-] (ethyl nitrate) + CS (methanethiol): exchange of groups with methane | 2.3 | 0.3
C=COC(Br)C=C + C (methane) -> C=C (ethylene) + C=COC(C)Br: exchange of groups with methane | 2.8 | 2.0
C=COC(Br)C=C + [H][H] (hydrogen) -> C=CC(Br)OCC: hydrogenation of the C=C bond | -30.1 | -22.3
C=COC(Br)C=C + O (water) -> C=COC(Br)CCO: addition of water to the C=C bond | -10.9 | 0.0
C=COC(Br)C=C + Br (hydrogen bromide) -> C=COC(Br)CCBr: addition of hydrogen bromide to the C=C bond | -18.9 | -8.2
C=COC(Br)C=C + BrBr (bromine) -> C=CC(Br)OC(Br)CBr: addition of bromine to the C=C bond | -28.6 | -17.4
C=COC(Br)C=C + N (ammonia) -> C=COC(N)C=C + Br (hydrogen bromide): exchange of bromine for amino | -0.6 | 0.2
C=COC(Br)C=C + Br (hydrogen bromide) -> C=CC(Br)OC(C)Br: addition of hydrogen bromide to the C=C bond | -20.6 | -9.9
C=COC(Br)C=C + C=CC=C (1,3-butadiene) -> C=COC(Br)C1CC=CCC1: Diels-Alder reaction with 1,3-butadiene | -41.7 | -26.9
CC(C)C1COC(O)C1 + C (methane) -> CC (ethane) + CCC1COC(O)C1: exchange of groups with methane | 4.5 | 3.2
CC(C)C1COC(O)C1 -> CC(C)C1COC(=O)C1 + [H][H] (hydrogen): loss of hydrogen from the alcohol | 3.5 | -4.9
CC(C)C1COC(O)C1 + C (methane) -> CC1COC(O)C1 + CCC (propane): exchange of groups with methane | 4.5 | 2.6
CC(C)C1COC(O)C1 + ClCl (chlorine) -> CC(C)C1CC(O)OC1Cl + Cl (hydrogen chloride): chlorination of a saturated carbon | -33.9 | -33.0
CC(C)C1COC(O)C1 + ClCl (chlorine) -> CC(C)(Cl)C1COC(O)C1 + Cl (hydrogen chloride): chlorination of a saturated carbon | -33.2 | -31.9
CC(C)C1COC(O)C1 -> CC(C)C1C=COC1 + O (water): loss of water | 16.0 | 4.8